Conformers of CC(C)C/C=N\CS(C)(=O)=O, calculated (isolated molecules, atoms numbered as in the SMILES, hydrogens last, ±0.1 kcal/mol)

conformer,shape,relative energy (kcal/mol)
1,C1-C2-C4-C5 63°; C2-C4-C5-N6 -148°; C5-N6-C7-S8 95°; N6-C7-S8-C9 56°,0.00
2,C1-C2-C4-C5 -68°; C2-C4-C5-N6 114°; C5-N6-C7-S8 91°; N6-C7-S8-C9 56°,0.24
3,C1-C2-C4-C5 -71°; C2-C4-C5-N6 -123°; C5-N6-C7-S8 90°; N6-C7-S8-C9 57°,0.62
4,C1-C2-C4-C5 -178°; C2-C4-C5-N6 87°; C5-N6-C7-S8 97°; N6-C7-S8-C9 56°,0.81
5,C1-C2-C4-C5 58°; C2-C4-C5-N6 -149°; C5-N6-C7-S8 95°; N6-C7-S8-C9 55°,1.17